Computed electron affinities of radicals (isolated molecules, 298.15 K, from a machine-learned potential, ±1.9 kJ/mol)

radical,anion,electron affinity (kJ/mol)
CC#CC(C)[NH],CC#CC(C)[NH-],93.3
C=CCC[C](N)C#N,C=CCC[C-](N)C#N,98.3
C=CCC([NH])CSC,C=CCC([NH-])CSC,119.2
CC#CC([NH])COC(F)(F)F,CC#CC([NH-])COC(F)(F)F,149.9
C=CCCC([NH])C#N,C=CCCC([NH-])C#N,168.7